Acidities, calculated (isolated molecules, 298.15 K, machine-learned potential, ±2 kJ/mol)

C#CCC1=CC(=O)OC1=O

ion formed,atom,deprotonation enthalpy (kJ/mol)
[C-]#CCC1=CC(=O)OC1=O,C,1520.3

CC#CCC(=O)SCc1cccs1

ion formed,atom,deprotonation enthalpy (kJ/mol)
CC#C[CH-]C(=O)SCc1cccs1,C,1438.7

CC(C)(C)C(CCO)CCCO

ion formed,atom,deprotonation enthalpy (kJ/mol)
CC(C)(C)C(CC[O-])CCCO,O,1478.9
CC(C)(C)C(CCO)CCC[O-],O,1480.3

C=CC1CC1CN

ion formed,atom,deprotonation enthalpy (kJ/mol)
C=CC1CC1C[NH-],N,1651.6

COC(=O)C1CCC1 (methoxycarbonylcyclobutane)

ion formed,atom,deprotonation enthalpy (kJ/mol)
COC(=O)[C-]1CCC1,C,1570.0

O=C(F)Cc1ccco1

ion formed,atom,deprotonation enthalpy (kJ/mol)
O=C(F)[CH-]c1ccco1,C,1429.2